Conformers of FCCC(=S)CCl (computed, gas phase, atoms numbered as in the SMILES, hydrogens last, ±0.1 kcal/mol)

conformer: shape | ΔE (kcal/mol)
1: F1-C2-C3-C4 -61°; C2-C3-C4-S5 -82°; C3-C4-C6-Cl7 64° | 0.00
2: F1-C2-C3-C4 -56°; C2-C3-C4-S5 136°; C3-C4-C6-Cl7 -53° | 0.32
3: F1-C2-C3-C4 178°; C2-C3-C4-S5 -69°; C3-C4-C6-Cl7 -55° | 0.90
4: F1-C2-C3-C4 177°; C2-C3-C4-S5 80°; C3-C4-C6-Cl7 -64° | 1.62
5: F1-C2-C3-C4 -67°; C2-C3-C4-S5 85°; C3-C4-C6-Cl7 46° | 2.33